# Calculated deprotonation enthalpies of CCCNC[N+](=O)[O-] (gas phase, 298.15 K, ±0.02 eV)

| ion formed | atom | deprotonation enthalpy (eV) |
| --- | --- | --- |
| CCCN[CH-][N+](=O)[O-] | C | 15.424 |